# Vibrations, calculated (gas phase, harmonic)

## C[C@@H]1[C@@H](CO)C[C@H](/N=N/c2coc3c2CCN3)[C@@H]2CC[C@@H](S)[C@H]12, C17H25N3O2S

Vibrational wavenumbers, cm⁻¹: 13, 28, 35, 57, 72, 90, 96, 116, 153, 166, 193, 200, 204, 214, 224, 244, 249, 257, 274, 289, 311, 321, 339, 352, 405, 419, 449, 475, 491, 507, 537, 569, 574, 613, 627, 634, 678, 684, 708, 735, 746, 769, 813, 824, 831, 851, 868, 880, 898, 909, 931, 942, 947, 962, 980, 993, 1002, 1019, 1028, 1056, 1064, 1074, 1080, 1105, 1111, 1117, 1132, 1141, 1153, 1157, 1164, 1189, 1198, 1202, 1215, 1221, 1234, 1239, 1250, 1256, 1278, 1288, 1306, 1307, 1311, 1317, 1319, 1324, 1328, 1349, 1355, 1358, 1365, 1372, 1378, 1392, 1403, 1411, 1413, 1438, 1448, 1494, 1499, 1500, 1506, 1507, 1512, 1515, 1526, 1535, 1542, 1578, 1687, 2719, 3001, 3013, 3024, 3029, 3032, 3037, 3039, 3043, 3044, 3046, 3048, 3048, 3058, 3066, 3094, 3096, 3106, 3107, 3113, 3119, 3126, 3298, 3553, 3863
Zero-point energy: 1075.1 kJ/mol
Entropy at 298.15 K (vibrations below 60 cm^-1 counted as 60): 640.2 J/(mol K)
Rotational constants (GHz): 0.423, 0.110, 0.096

## CCc1cc(NC(C)=O)ccc1C(C)(C)C, C14H21NO

Vibrational wavenumbers, cm⁻¹: 7, 28, 54, 71, 101, 115, 129, 168, 197, 206, 234, 246, 254, 264, 309, 321, 338, 368, 386, 391, 408, 439, 490, 521, 525, 540, 557, 608, 622, 646, 705, 754, 769, 802, 822, 856, 930, 940, 945, 950, 959, 961, 975, 1005, 1029, 1046, 1053, 1057, 1079, 1091, 1110, 1169, 1205, 1227, 1243, 1261, 1274, 1275, 1301, 1327, 1334, 1364, 1399, 1404, 1406, 1413, 1430, 1440, 1479, 1485, 1494, 1496, 1498, 1502, 1505, 1512, 1517, 1525, 1533, 1535, 1559, 1633, 1661, 1755, 3031, 3033, 3038, 3038, 3052, 3057, 3100, 3102, 3110, 3114, 3114, 3118, 3138, 3144, 3146, 3156, 3163, 3169, 3228, 3233, 3643
Zero-point energy: 852.2 kJ/mol
Entropy at 298.15 K (vibrations below 60 cm^-1 counted as 60): 551.9 J/(mol K)
Rotational constants (GHz): 1.029, 0.285, 0.239

## CC#C/C=C(/C1CC1)[N+](=O)[O-], C8H9NO2

Vibrational wavenumbers, cm⁻¹: 26, 30, 60, 73, 79, 172, 193, 226, 303, 315, 388, 409, 452, 506, 551, 650, 766, 790, 819, 846, 861, 890, 925, 952, 1052, 1057, 1058, 1073, 1090, 1130, 1164, 1203, 1218, 1237, 1319, 1389, 1410, 1419, 1474, 1488, 1490, 1516, 1584, 1700, 2300, 3050, 3124, 3130, 3151, 3156, 3174, 3187, 3240, 3252
Zero-point energy: 407.4 kJ/mol
Entropy at 298.15 K (vibrations below 60 cm^-1 counted as 60): 454.1 J/(mol K)
Rotational constants (GHz): 1.990, 0.641, 0.519